## Conformers (computed, isolated molecules, atoms numbered as in the SMILES, hydrogens last, ±0.1 kcal/mol)

### N/C=C(/c1ccccc1)C1CC1

conformer: shape, energy above the lowest (kcal/mol)
- 1: H13-N1-C2-C3 156°; C2-C3-C4-C5 -148°; C2-C3-C10-C11 -135°, 0.00
- 2: H13-N1-C2-C3 -18°; C2-C3-C4-C5 69°; C2-C3-C10-C11 59°, 3.26

### CC(C)c1cnc(N(C)CCl)c(Cc2cccc(B(O)O)c2)n1

- 1: C1-C2-C4-C5 -111°; N6-C7-N8-C9 -130°; C7-N8-C10-Cl11 -82°; C7-C12-C13-C14 -105°; C12-C13-C14-C15 143°, 0.00
- 2: C1-C2-C4-C5 -120°; N6-C7-N8-C9 -16°; C7-N8-C10-Cl11 -71°; C7-C12-C13-C14 -136°; C12-C13-C14-C15 93°, 0.14
- 3: C1-C2-C4-C5 119°; N6-C7-N8-C9 -24°; C7-N8-C10-Cl11 -71°; C7-C12-C13-C14 -85°; C12-C13-C14-C15 -80°, 2.62
- 4: C1-C2-C4-C5 116°; N6-C7-N8-C9 -104°; C7-N8-C10-Cl11 152°; C7-C12-C13-C14 87°; C12-C13-C14-C15 -101°, 4.43
- 5: C1-C2-C4-C5 76°; N6-C7-N8-C9 -129°; C7-N8-C10-Cl11 -86°; C7-C12-C13-C14 69°; C12-C13-C14-C15 71°, 4.64

### COC(=O)c1ccc(CO)cn1

- 1: C1-O2-C3-O4 0°; O2-C3-C5-C6 180°; C7-C8-C9-O10 49°; C8-C9-O10-H20 60°, 0.00
- 2: C1-O2-C3-O4 0°; O2-C3-C5-C6 -179°; C7-C8-C9-O10 22°; C8-C9-O10-H20 -174°, 0.52
- 3: C1-O2-C3-O4 0°; O2-C3-C5-C6 -178°; C7-C8-C9-O10 -179°; C8-C9-O10-H20 -179°, 1.00
- 4: C1-O2-C3-O4 0°; O2-C3-C5-C6 1°; C7-C8-C9-O10 48°; C8-C9-O10-H20 61°, 1.29